## Calculated geometry of Oc1ncccc1[SiH3], C5H7NOSi (gas phase, Å, at the energy minimum)

15
Oc1ncccc1[SiH3]
O 0.385 -0.594 2.155
C 0.599 -0.402 0.835
N 1.780 -0.753 0.361
C 1.990 -0.561 -0.949
C 1.042 -0.025 -1.800
C -0.194 0.335 -1.264
C -0.453 0.154 0.090
Si -2.074 0.606 0.889
H 1.195 -0.976 2.511
H 2.964 -0.854 -1.316
H 1.262 0.109 -2.848
H -0.958 0.758 -1.903
H -2.933 1.163 -0.176
H -2.724 -0.580 1.472
H -1.879 1.618 1.942

Rotational constants (GHz): 3.004, 1.510, 1.016